**Isomers (computed, gas phase, 298.15 K, from a machine-learned potential, ±1 kJ/mol)**

**C11H15NO**

isomer: ΔH relative to the lowest isomer listed (kJ/mol)
- CN(C)[C@@H]1O[C@@H]1Cc1ccccc1: 2.4
- CN(C)[C@@H]1O[C@H]1Cc1ccccc1: 0.0

**C10H14N2O2**

- Cc1cc(O)c(N(C)C)cc1/C=N\O: 8.7
- Cc1cc(O)c(N(C)C)cc1/C=N/O: 0.0